Bonds broken and formed, calculated (gas phase, 298.15 K, bond dissociation enthalpies in kJ/mol, ±2 kJ/mol):

C=CCC(C)(C)CC + C (methane) → C=CC (propene) + CCC(C)(C)C: ΔH 8.8 kJ/mol
  broken: C-C in C=CCC(C)(C)CC 422.7, C-H in C (methane) 438.0
  formed: C-C in C=CC (propene) 423.0, C-H in CCC(C)(C)C 428.9

CCC(C)(C)C(C)=O + C (methane) → CCCC(C)(C)C(C)=O + [H][H] (hydrogen): ΔH 52.3 kJ/mol
  broken: C-H in CCC(C)(C)C(C)=O 422.2, C-H in C (methane) 438.0
  formed: C-C in CCCC(C)(C)C(C)=O 372.5, H-H in [H][H] (hydrogen) 435.4

CCC(C)(C)C1CC1 + O (water) → CCC(C)(C)O + C1CC1 (cyclopropane): ΔH 35.6 kJ/mol
  broken: C-C in CCC(C)(C)C1CC1 396.0, O-H in O (water) 496.4
  formed: C-O in CCC(C)(C)O 402.1, C-H in C1CC1 (cyclopropane) 454.7

CCC(C)(C)C1CCC1 + C (methane) → CC(C)(C)C1CCC1 (tert-butylcyclobutane) + CC (ethane): ΔH 5.9 kJ/mol
  broken: C-C in CCC(C)(C)C1CCC1 352.7, C-H in C (methane) 438.0
  formed: C-C in CC(C)(C)C1CCC1 (tert-butylcyclobutane) 362.0, C-H in CC (ethane) 422.8